## Heats of reaction, calculated (isolated molecules, 298.15 K, from a machine-learned potential, ±0.04 eV)

reaction: type, ΔH (eV), ΔG (eV), log10 K
- C#Cc1cccc(S(=O)(=O)NC[N+](=O)[O-])c1 + ClCl (chlorine) → C#Cc1cc(S(=O)(=O)NC[N+](=O)[O-])ccc1Cl + Cl (hydrogen chloride): chlorination of the aromatic ring, -1.197, -1.167, 19.7
- C#Cc1cccc(S(=O)(=O)NC[N+](=O)[O-])c1 + [H][H] (hydrogen) → C=Cc1cccc(S(=O)(=O)NC[N+](=O)[O-])c1: hydrogenation of the C#C bond to C=C, -1.823, -1.434, 24.2
- C#Cc1cccc(S(=O)(=O)NC[N+](=O)[O-])c1 + ClCl (chlorine) → C#Cc1cccc(S(=O)(=O)NC(Cl)[N+](=O)[O-])c1 + Cl (hydrogen chloride): chlorination of a saturated carbon, -1.017, -0.978, 16.5
- C#Cc1cccc(S(=O)(=O)NC[N+](=O)[O-])c1 + ClCl (chlorine) → C#Cc1ccc(Cl)c(S(=O)(=O)NC[N+](=O)[O-])c1 + Cl (hydrogen chloride): chlorination of the aromatic ring, -1.062, -1.019, 17.2
- C=CCNS(=O)(=O)c1cccc(Br)c1 + Br (hydrogen bromide) → CC(Br)CNS(=O)(=O)c1cccc(Br)c1: addition of hydrogen bromide to the C=C bond, -0.903, -0.395, 6.7
- C=CCNS(=O)(=O)c1cccc(Br)c1 + O (water) → O=S(=O)(NCCCO)c1cccc(Br)c1: addition of water to the C=C bond, -0.512, 0.018, -0.3
- C=CCNS(=O)(=O)c1cccc(Br)c1 + [H][H] (hydrogen) → CCCNS(=O)(=O)c1cccc(Br)c1: hydrogenation of the C=C bond, -1.339, -0.959, 16.2
- C=CCNS(=O)(=O)c1cccc(Br)c1 + C (methane) → C=CC (propene) + CNS(=O)(=O)c1cccc(Br)c1: exchange of groups with methane, 0.160, 0.056, -0.9
- C=CCNS(=O)(=O)c1cccc(C#N)c1 + Cl (hydrogen chloride) → CC(Cl)CNS(=O)(=O)c1cccc(C#N)c1: addition of hydrogen chloride to the C=C bond, -0.811, -0.324, 5.5
- C=CCNS(=O)(=O)c1cccc(C#N)c1 + C (methane) → C=CC (propene) + CNS(=O)(=O)c1cccc(C#N)c1: exchange of groups with methane, 0.187, 0.075, -1.3
- C=CCNS(=O)(=O)c1cccc(C#N)c1 + ClCl (chlorine) → C=CCNS(=O)(=O)c1cc(Cl)cc(C#N)c1 + Cl (hydrogen chloride): chlorination of the aromatic ring, -1.185, -1.158, 19.6
- C=CCNS(=O)(=O)c1cccc(C#N)c1 + C=CC=C (1,3-butadiene) → N#Cc1cccc(S(=O)(=O)NCC2CC=CCC2)c1: Diels-Alder reaction with 1,3-butadiene, -1.764, -1.077, 18.2
- C=CCNS(=O)(=O)c1cccc(C(=O)O)c1 + Cl (hydrogen chloride) → O=C(O)c1cccc(S(=O)(=O)NCCCCl)c1: addition of hydrogen chloride to the C=C bond, -0.699, -0.197, 3.3
- C=CCNS(=O)(=O)c1cccc(C(=O)O)c1 + Br (hydrogen bromide) → CC(Br)CNS(=O)(=O)c1cccc(C(=O)O)c1: addition of hydrogen bromide to the C=C bond, -0.896, -0.390, 6.6
- C=CCNS(=O)(=O)c1cccc(C(=O)O)c1 + O[N+](=O)[O-] (nitric acid) → C=CCNS(=O)(=O)c1cc(C(=O)O)cc([N+](=O)[O-])c1 + O (water): nitration of the aromatic ring with nitric acid, -1.170, -1.101, 18.6
- C=CCNS(=O)(=O)c1cccc(C(=O)O)c1 + C (methane) → C=CCNS(=O)(=O)c1cccc(C)c1 + O=CO (formic acid): exchange of groups with methane, 0.376, 0.251, -4.2
- C=CCNS(=O)(=O)c1cccc(C(C)(C)C)c1 + C (methane) → C=CCNS(=O)(=O)c1cccc(C(C)C)c1 + CC (ethane): exchange of groups with methane, 0.172, 0.097, -1.6
- C=CCNS(=O)(=O)c1cccc(C(C)(C)C)c1 + Br (hydrogen bromide) → CC(Br)CNS(=O)(=O)c1cccc(C(C)(C)C)c1: addition of hydrogen bromide to the C=C bond, -0.942, -0.430, 7.3
- C=CCNS(=O)(=O)c1cccc(C(C)(C)C)c1 + Cl (hydrogen chloride) → CC(C)(C)c1cccc(S(=O)(=O)NCCCCl)c1: addition of hydrogen chloride to the C=C bond, -0.709, -0.216, 3.6
- C=CCNS(=O)(=O)c1cccc(C(C)(C)C)c1 + ClCl (chlorine) → C=CCNS(=O)(=O)c1cc(Cl)cc(C(C)(C)C)c1 + Cl (hydrogen chloride): chlorination of the aromatic ring, -1.254, -1.228, 20.8
- C=CCNS(=O)(=O)c1cccc(C(C)=O)c1 + [H][H] (hydrogen) → C=CCNS(=O)(=O)c1cccc(C(C)O)c1: hydrogenation of the C=O bond, -0.534, -0.146, 2.5
- C=CCNS(=O)(=O)c1cccc(C(C)=O)c1 + ClCl (chlorine) → C=CCNS(=O)(=O)c1cccc(C(=O)CCl)c1 + Cl (hydrogen chloride): chlorination of a saturated carbon, -1.044, -0.993, 16.8
- C=CCNS(=O)(=O)c1cccc(C(C)=O)c1 + O[N+](=O)[O-] (nitric acid) → C=CCNS(=O)(=O)c1cc(C(C)=O)cc([N+](=O)[O-])c1 + O (water): nitration of the aromatic ring with nitric acid, -1.184, -1.115, 18.9
- C=CCNS(=O)(=O)c1cccc(C(C)=O)c1 + O[N+](=O)[O-] (nitric acid) → C=CCNS(=O)(=O)c1cc(C(C)=O)ccc1[N+](=O)[O-] + O (water): nitration of the aromatic ring with nitric acid, -1.049, -0.963, 16.3